**Tautomeric equilibria (computed, isolated molecules, 298.15 K, machine-learned potential, ±0.4 kcal/mol)**

tautomer A: tautomer B | ΔH (A to B) (kcal/mol) | ΔG (A to B) (kcal/mol)
CC(O)=C[SiH3]: C=C(O)C[SiH3] | 3.5 | 3.4
CC(=O)C[SiH3]: C=C(O)C[SiH3] | 12.5 | 13.0
C=C(O)OC(C)CC: CCC(C)OC(C)=O | -26.4 | -27.1
ON=CCS: O=NCCS | 15.9 | 15.5
OC(O)=CC1C=CC1: O=C(O)CC1C=CC1 | -24.8 | -25.0
CC(O)=C(NN)C(=O)O: CC(=O)C(NN)C(=O)O | -1.2 | -2.6
C=C(O)C(NN)=C(O)O: CC(=O)C(NN)C(=O)O | -29.5 | -30.1
C=C(O)C(NN)C(=O)O: CC(=O)C(NN)C(=O)O | -10.6 | -11.4
CC(=O)C(NN)=C(O)O: CC(=O)C(NN)C(=O)O | -7.4 | -8.9
CC(O)=CCCl: CC(=O)CCCl | -9.6 | -10.6
C=C(O)CCCl: CC(=O)CCCl | -11.6 | -12.7